**Calculated bond dissociation enthalpies (gas phase, 298.15 K, ±0.03 eV)**

**CC(C)CC(=O)Nc1cccc(CO)c1**

bond: radicals formed | bond dissociation enthalpy (eV)
C-H: CC(C)CC(=O)Nc1[c]c(CO)ccc1 + hydrogen atom, [H] | 4.934
C-H: CC(C)CC(=O)Nc1cc[c]c(CO)c1 + hydrogen atom, [H] | 4.917
C-H: CC(C)CC(=O)Nc1[c]ccc(CO)c1 + hydrogen atom, [H] | 4.913
C-H: CC(C)CC(=O)Nc1c[c]cc(CO)c1 + hydrogen atom, [H] | 4.882
C-N: CC(C)CC([NH])=O + OCc1c[c]ccc1 | 4.790
O-H: CC(C)CC(=O)Nc1cccc(C[O])c1 + hydrogen atom, [H] | 4.543
C-H: [CH2]C(C)CC(=O)Nc1cccc(CO)c1 + hydrogen atom, [H] | 4.409
C-C: CC(C)CC(=O)Nc1c[c]ccc1 + [CH2]O | 4.308
C-H: C[C](C)CC(=O)Nc1cccc(CO)c1 + hydrogen atom, [H] | 4.205
N-H: CC(C)CC(=O)[N]c1cccc(CO)c1 + hydrogen atom, [H] | 4.187
C-H: CC(C)[CH]C(=O)Nc1cccc(CO)c1 + hydrogen atom, [H] | 4.080
C-C: methyl radical, [CH3] + C[CH]CC(=O)Nc1cccc(CO)c1 | 3.827
C-C: [CH2]C(C)C + O=[C]Nc1cccc(CO)c1 | 3.820
C-C: isopropyl radical, C[CH]C + [CH2]C(=O)Nc1cccc(CO)c1 | 3.670
C-N: CC(C)C[C]=O + [NH]c1cccc(CO)c1 | 3.628
C-H: CC(C)CC(=O)Nc1cccc([CH]O)c1 + hydrogen atom, [H] | 3.616
C-O: [CH2]c1cccc(NC(=O)CC(C)C)c1 + hydroxyl radical, [OH] | 3.542

**CC(C)CC(=O)Nc1cccc(F)c1**

C-F: CC(C)CC(=O)Nc1c[c]ccc1 + fluorine atom, [F] | 5.487
C-H: CC(C)CC(=O)Nc1cc[c]c(F)c1 + hydrogen atom, [H] | 5.027
C-H: CC(C)CC(=O)Nc1[c]c(F)ccc1 + hydrogen atom, [H] | 5.009
C-H: CC(C)CC(=O)Nc1[c]ccc(F)c1 + hydrogen atom, [H] | 4.941
C-H: CC(C)CC(=O)Nc1c[c]cc(F)c1 + hydrogen atom, [H] | 4.907
C-N: CC(C)CC([NH])=O + Fc1c[c]ccc1 | 4.792
C-H: [CH2]C(C)CC(=O)Nc1cccc(F)c1 + hydrogen atom, [H] | 4.411
N-H: CC(C)CC(=O)[N]c1cccc(F)c1 + hydrogen atom, [H] | 4.218
C-H: C[C](C)CC(=O)Nc1cccc(F)c1 + hydrogen atom, [H] | 4.204
C-H: CC(C)[CH]C(=O)Nc1cccc(F)c1 + hydrogen atom, [H] | 4.077
C-C: [CH2]C(C)C + O=[C]Nc1cccc(F)c1 | 3.836
C-C: methyl radical, [CH3] + C[CH]CC(=O)Nc1cccc(F)c1 | 3.821
C-C: isopropyl radical, C[CH]C + [CH2]C(=O)Nc1cccc(F)c1 | 3.673
C-N: CC(C)C[C]=O + [NH]c1cccc(F)c1 | 3.647

**CC(C)CC(=O)Nc1cccc(N)c1**

C-H: CC(C)CC(=O)Nc1[c]ccc(N)c1 + hydrogen atom, [H] | 4.946
C-H: CC(C)CC(=O)Nc1cc[c]c(N)c1 + hydrogen atom, [H] | 4.942
C-H: CC(C)CC(=O)Nc1[c]c(N)ccc1 + hydrogen atom, [H] | 4.930
C-H: CC(C)CC(=O)Nc1c[c]cc(N)c1 + hydrogen atom, [H] | 4.885
C-N: CC(C)CC([NH])=O + Nc1c[c]ccc1 | 4.804
C-N: CC(C)CC(=O)Nc1c[c]ccc1 + amino radical, [NH2] | 4.541
C-H: [CH2]C(C)CC(=O)Nc1cccc(N)c1 + hydrogen atom, [H] | 4.410
C-H: C[C](C)CC(=O)Nc1cccc(N)c1 + hydrogen atom, [H] | 4.191
N-H: CC(C)CC(=O)[N]c1cccc(N)c1 + hydrogen atom, [H] | 4.183
C-H: CC(C)[CH]C(=O)Nc1cccc(N)c1 + hydrogen atom, [H] | 4.080
N-H: CC(C)CC(=O)Nc1cccc([NH])c1 + hydrogen atom, [H] | 3.967
C-C: methyl radical, [CH3] + C[CH]CC(=O)Nc1cccc(N)c1 | 3.823
C-C: [CH2]C(C)C + Nc1cccc(N[C]=O)c1 | 3.813
C-C: isopropyl radical, C[CH]C + [CH2]C(=O)Nc1cccc(N)c1 | 3.668
C-N: CC(C)C[C]=O + [NH]c1cccc(N)c1 | 3.641

**CC(C)CC(=O)Nc1cccc(O)c1**

C-H: CC(C)CC(=O)Nc1cc[c]c(O)c1 + hydrogen atom, [H] | 4.981
C-H: CC(C)CC(=O)Nc1[c]ccc(O)c1 + hydrogen atom, [H] | 4.947
C-H: CC(C)CC(=O)Nc1[c]c(O)ccc1 + hydrogen atom, [H] | 4.923
C-H: CC(C)CC(=O)Nc1c[c]cc(O)c1 + hydrogen atom, [H] | 4.895
C-O: CC(C)CC(=O)Nc1c[c]ccc1 + hydroxyl radical, [OH] | 4.870
C-N: CC(C)CC([NH])=O + Oc1c[c]ccc1 | 4.820
C-H: [CH2]C(C)CC(=O)Nc1cccc(O)c1 + hydrogen atom, [H] | 4.411
N-H: CC(C)CC(=O)[N]c1cccc(O)c1 + hydrogen atom, [H] | 4.224
C-H: C[C](C)CC(=O)Nc1cccc(O)c1 + hydrogen atom, [H] | 4.206
C-H: CC(C)[CH]C(=O)Nc1cccc(O)c1 + hydrogen atom, [H] | 4.079
C-C: methyl radical, [CH3] + C[CH]CC(=O)Nc1cccc(O)c1 | 3.862
O-H: CC(C)CC(=O)Nc1cccc([O])c1 + hydrogen atom, [H] | 3.834
C-C: [CH2]C(C)C + O=[C]Nc1cccc(O)c1 | 3.832
C-C: isopropyl radical, C[CH]C + [CH2]C(=O)Nc1cccc(O)c1 | 3.670
C-N: CC(C)C[C]=O + [NH]c1cccc(O)c1 | 3.646